## Bonds broken and formed (calculated, gas phase, 298.15 K, bond dissociation enthalpies in kJ/mol, ±2 kJ/mol)

C#CC1CCC(Cc2ccccc2)C1 + hydrogen chloride, Cl -> C#CC1CCC(C(Cl)c2ccccc2)C1 + hydrogen, [H][H]; broken C-H in C#CC1CCC(Cc2ccccc2)C1 372, Cl-H in hydrogen chloride, Cl 431; formed C-Cl in C#CC1CCC(C(Cl)c2ccccc2)C1 310, H-H in hydrogen, [H][H] 435; ΔH 803 - 745 = 58 kJ/mol

C#CC1CCC(Cl)C1 + chloromethane, CCl -> methane, C + C#CC1CCC(Cl)C1Cl; broken H-C in C#CC1CCC(Cl)C1 407, C-Cl in chloromethane, CCl 350; formed H-C in methane, C 438, C-Cl in C#CC1CCC(Cl)C1Cl 340; ΔH 757 - 778 = -21 kJ/mol

C#CC1CCC(N)C1 + water, O -> hydroxylamine, NO + ethynylcyclopentane, C#CC1CCCC1; broken N-C in C#CC1CCC(N)C1 351, O-H in water, O 496; formed N-O in hydroxylamine, NO 266, C-H in ethynylcyclopentane, C#CC1CCCC1 402; ΔH 847 - 668 = 179 kJ/mol